## Conformers, computed (isolated molecules, atoms numbered as in the SMILES, hydrogens last, ±0.004 eV)

### CN(C)[C@@H](Cl)CCCCO

conformer: shape | energy above the lowest (eV)
1: C1-N2-C4-Cl5 -64°; N2-C4-C6-C7 53°; C4-C6-C7-C8 55°; C6-C7-C8-C9 61°; C7-C8-C9-O10 -76° | 0.000
2: C1-N2-C4-Cl5 -66°; N2-C4-C6-C7 57°; C4-C6-C7-C8 176°; C6-C7-C8-C9 -176°; C7-C8-C9-O10 62° | 0.001
3: C1-N2-C4-Cl5 66°; N2-C4-C6-C7 54°; C4-C6-C7-C8 59°; C6-C7-C8-C9 176°; C7-C8-C9-O10 180° | 0.006
4: C1-N2-C4-Cl5 -66°; N2-C4-C6-C7 55°; C4-C6-C7-C8 59°; C6-C7-C8-C9 173°; C7-C8-C9-O10 63° | 0.006
5: C1-N2-C4-Cl5 -66°; N2-C4-C6-C7 164°; C4-C6-C7-C8 -177°; C6-C7-C8-C9 -178°; C7-C8-C9-O10 62° | 0.022

### CN(C)[C@@H](Cl)CC[SiH3]

1: C1-N2-C4-Cl5 -57°; N2-C4-C6-C7 66°; C4-C6-C7-Si8 -51° | 0.000
2: C1-N2-C4-Cl5 66°; N2-C4-C6-C7 58°; C4-C6-C7-Si8 178° | 0.006
3: C1-N2-C4-Cl5 -66°; N2-C4-C6-C7 167°; C4-C6-C7-Si8 -179° | 0.016
4: C1-N2-C4-Cl5 -65°; N2-C4-C6-C7 54°; C4-C6-C7-Si8 61° | 0.018
5: C1-N2-C4-Cl5 -66°; N2-C4-C6-C7 169°; C4-C6-C7-Si8 -63° | 0.046

### CN(C)CC[C@@H](Cl)C(C)(C)C

1: C1-N2-C4-C5 70°; N2-C4-C5-C6 57°; C4-C5-C6-Cl7 67°; C5-C6-C8-C9 -57° | 0.000
2: C1-N2-C4-C5 166°; N2-C4-C5-C6 178°; C4-C5-C6-Cl7 63°; C5-C6-C8-C9 179° | 0.060
3: C1-N2-C4-C5 -64°; N2-C4-C5-C6 175°; C4-C5-C6-Cl7 66°; C5-C6-C8-C9 63° | 0.109
4: C1-N2-C4-C5 174°; N2-C4-C5-C6 -50°; C4-C5-C6-Cl7 139°; C5-C6-C8-C9 173° | 0.110